Bond dissociation enthalpy by substituent, computed (gas phase, 298.15 K, machine-learned potential, ±2 kJ/mol)

substituent      molecule                product                           bond dissociation enthalpy (kJ/mol)
ethyl            CCCNC(=O)NCO            CCCNC([NH])=O + [CH2]O            391
tert-butyl       CC(C)(C)CNC(=O)NCO      CC(C)(C)CNC([NH])=O + [CH2]O      392
amino            NCNC(=O)NCO             [NH]C(=O)NCN + [CH2]O             392
methyl           CCNC(=O)NCO             CCNC([NH])=O + [CH2]O             392
hydroxymethyl    O=C(NCO)NCCO            [NH]C(=O)NCCO + [CH2]O            395
carbamoyl        NC(=O)CNC(=O)NCO        [NH]C(=O)NCC(N)=O + [CH2]O        395
formyl           O=CCNC(=O)NCO           [NH]C(=O)NCC=O + [CH2]O           396
trifluoromethyl  O=C(NCO)NCC(F)(F)F      [NH]C(=O)NCC(F)(F)F + [CH2]O      397
hydroxy          O=C(NCO)NCO             [NH]C(=O)NCO + [CH2]O             398
chloro           O=C(NCO)NCCl            [NH]C(=O)NCCl + [CH2]O            398
dimethylamino    CN(C)CNC(=O)NCO         CN(C)CNC([NH])=O + [CH2]O         401
nitro            O=C(NCO)NC[N+](=O)[O-]  [NH]C(=O)NC[N+](=O)[O-] + [CH2]O  402

substituent      molecule               product                          bond dissociation enthalpy (kJ/mol)
vinyl            C=CCC(C)CC=O           [CH2]C(CC=C)CC=O + [H]           425
carbamoyl        CC(CC=O)CC(N)=O        [CH2]C(CC=O)CC(N)=O + [H]        426
hydroxymethyl    CC(CC=O)CCO            [CH2]C(CC=O)CCO + [H]            426
methoxycarbonyl  COC(=O)CC(C)CC=O       [CH2]C(CC=O)CC(=O)OC + [H]       426
cyclopropyl      CC(CC=O)CC1CC1         [CH2]C(CC=O)CC1CC1 + [H]         427
acetoxy          CC(=O)OCC(C)CC=O       [CH2]C(CC=O)COC(C)=O + [H]       427
hydroxy          CC(CO)CC=O             [CH2]C(CO)CC=O + [H]             427
bromo            CC(CBr)CC=O            [CH2]C(CBr)CC=O + [H]            428
nitro            CC(CC=O)C[N+](=O)[O-]  [CH2]C(CC=O)C[N+](=O)[O-] + [H]  428
ethynyl          C#CCC(C)CC=O           C#CCC([CH2])CC=O + [H]           428
fluoro           CC(CF)CC=O             [CH2]C(CF)CC=O + [H]             428
mercapto         CC(CS)CC=O             [CH2]C(CS)CC=O + [H]             428